**Conformers (computed, gas phase, atoms numbered as in the SMILES, hydrogens last, ±0.4 kJ/mol)**

**O=C1NC(=O)[C@H](c2ccccc2)[C@H]1[C@H]1CO1**

conformer	shape	energy above the lowest (kJ/mol)
1	C4-C6-C7-C8 -63°; C6-C13-C14-C15 -35°	0.00
2	C4-C6-C7-C8 158°; C6-C13-C14-C15 -145°	6.26

**O=C1NC(=O)[C@H](c2ccccc2)[C@H]1[C@@H]1CO1**

conformer	shape	energy above the lowest (kJ/mol)
1	C4-C6-C7-C8 133°; C6-C13-C14-C15 138°	0.00
2	C4-C6-C7-C8 169°; C6-C13-C14-C15 34°	2.77
3	C4-C6-C7-C8 -30°; C6-C13-C14-C15 38°	2.95
4	C4-C6-C7-C8 -51°; C6-C13-C14-C15 -82°	8.05

**O=C1NC(=O)[C@H](c2ccccc2)[C@@H]1[C@H]1CO1**

conformer	shape	energy above the lowest (kJ/mol)
1	C4-C6-C7-C8 -40°; C6-C13-C14-C15 -147°	0.00
2	C4-C6-C7-C8 136°; C6-C13-C14-C15 77°	10.55
3	C4-C6-C7-C8 -30°; C6-C13-C14-C15 93°	11.32

**O=C1NC(=O)[C@H](c2ccccc2)[C@@H]1[C@@H]1CO1**

conformer	shape	energy above the lowest (kJ/mol)
1	C4-C6-C7-C8 158°; C6-C13-C14-C15 150°	0.00
2	C4-C6-C7-C8 155°; C6-C13-C14-C15 39°	10.04
3	C4-C6-C7-C8 122°; C6-C13-C14-C15 -119°	10.86